Calculated enthalpies of isomers of C13H20N4O5S2 (gas phase, 298.15 K, from a machine-learned potential, ±0.015 eV):

| isomer | relative enthalpy (eV) |
| --- | --- |
| COC(=O)[C@@]1(Cc2nc(S(C)(=O)=O)nnc2N(C)C)C[C@H]1SCO | 0.048 |
| COC(=O)[C@@]1(Cc2nc(S(C)(=O)=O)nnc2N(C)C)C[C@@H]1SCO | 0.000 |